Computed bond lengths and angles (gas phase, atoms numbered as in the SMILES, hydrogens last)

O/N=C/c1nc(/N=N/C2CCCCC2)cc(S)c1O:

{"bond": "O1-N2", "length_angstrom": 1.390}
{"bond": "N2=C3", "length_angstrom": 1.280}
{"bond": "C3-C4", "length_angstrom": 1.460}
{"bond": "C4:N5", "length_angstrom": 1.341}
{"bond": "N5:C6", "length_angstrom": 1.322}
{"bond": "C6-N7", "length_angstrom": 1.435}
{"bond": "N7=N8", "length_angstrom": 1.244}
{"bond": "N8-C9", "length_angstrom": 1.462}
{"bond": "C9-C10", "length_angstrom": 1.525}
{"bond": "C10-C11", "length_angstrom": 1.525}
{"bond": "C11-C12", "length_angstrom": 1.525}
{"bond": "C12-C13", "length_angstrom": 1.525}
{"bond": "C13-C14", "length_angstrom": 1.525}
{"bond": "C6:C15", "length_angstrom": 1.395}
{"bond": "C15:C16", "length_angstrom": 1.384}
{"bond": "C16-S17", "length_angstrom": 1.750}
{"bond": "C16:C18", "length_angstrom": 1.404}
{"bond": "C18-O19", "length_angstrom": 1.344}
{"bond": "C18:C4", "length_angstrom": 1.401}
{"bond": "C14-C9", "length_angstrom": 1.525}

{"angle": "O1-N2-C3", "value_degrees": 111.7}
{"angle": "N2-C3-C4", "value_degrees": 120.7}
{"angle": "C3-C4-N5", "value_degrees": 114.6}
{"angle": "C3-C4-C18", "value_degrees": 122.3}
{"angle": "N5-C4-C18", "value_degrees": 123.1}
{"angle": "C4-N5-C6", "value_degrees": 117.7}
{"angle": "N5-C6-N7", "value_degrees": 113.3}
{"angle": "N5-C6-C15", "value_degrees": 123.7}
{"angle": "N7-C6-C15", "value_degrees": 123.0}
{"angle": "C6-N7-N8", "value_degrees": 113.5}
{"angle": "N7-N8-C9", "value_degrees": 112.8}
{"angle": "N8-C9-C10", "value_degrees": 108.4}
{"angle": "N8-C9-C14", "value_degrees": 108.2}
{"angle": "C10-C9-C14", "value_degrees": 110.9}

O/N=C/c1ncc(CC[C@H]2CC[C@H]3NCO[C@@H]23)cn1:

{"bond": "O1-N2", "length_angstrom": 1.394}
{"bond": "N2=C3", "length_angstrom": 1.276}
{"bond": "C3-C4", "length_angstrom": 1.470}
{"bond": "C4:N5", "length_angstrom": 1.337}
{"bond": "N5:C6", "length_angstrom": 1.328}
{"bond": "C6:C7", "length_angstrom": 1.395}
{"bond": "C7-C8", "length_angstrom": 1.498}
{"bond": "C8-C9", "length_angstrom": 1.530}
{"bond": "C9-C10", "length_angstrom": 1.519}
{"bond": "C10-C11", "length_angstrom": 1.530}
{"bond": "C11-C12", "length_angstrom": 1.529}
{"bond": "C12-C13", "length_angstrom": 1.528}
{"bond": "C13-N14", "length_angstrom": 1.471}
{"bond": "N14-C15", "length_angstrom": 1.440}
{"bond": "C15-O16", "length_angstrom": 1.426}
{"bond": "O16-C17", "length_angstrom": 1.425}
{"bond": "C7:C18", "length_angstrom": 1.387}
{"bond": "C18:N19", "length_angstrom": 1.334}
{"bond": "N19:C4", "length_angstrom": 1.336}
{"bond": "C17-C10", "length_angstrom": 1.533}
{"bond": "C17-C13", "length_angstrom": 1.563}

{"angle": "O1-N2-C3", "value_degrees": 110.0}
{"angle": "N2-C3-C4", "value_degrees": 120.9}
{"angle": "C3-C4-N5", "value_degrees": 119.4}
{"angle": "C3-C4-N19", "value_degrees": 114.4}
{"angle": "N5-C4-N19", "value_degrees": 126.3}
{"angle": "C4-N5-C6", "value_degrees": 115.9}
{"angle": "N5-C6-C7", "value_degrees": 123.4}
{"angle": "C6-C7-C8", "value_degrees": 121.9}
{"angle": "C6-C7-C18", "value_degrees": 115.1}
{"angle": "C8-C7-C18", "value_degrees": 122.9}
{"angle": "C7-C8-C9", "value_degrees": 111.5}
{"angle": "C8-C9-C10", "value_degrees": 113.2}
{"angle": "C9-C10-C11", "value_degrees": 114.4}
{"angle": "C9-C10-C17", "value_degrees": 114.6}

O/N=C/c1ncc2scnc2c1Cl:

{"bond": "O1-N2", "length_angstrom": 1.394}
{"bond": "N2=C3", "length_angstrom": 1.278}
{"bond": "C3-C4", "length_angstrom": 1.466}
{"bond": "C4:N5", "length_angstrom": 1.353}
{"bond": "N5:C6", "length_angstrom": 1.317}
{"bond": "C6:C7", "length_angstrom": 1.398}
{"bond": "C7:S8", "length_angstrom": 1.724}
{"bond": "S8:C9", "length_angstrom": 1.735}
{"bond": "C9:N10", "length_angstrom": 1.295}
{"bond": "N10:C11", "length_angstrom": 1.378}
{"bond": "C11:C12", "length_angstrom": 1.401}
{"bond": "C12-Cl13", "length_angstrom": 1.720}
{"bond": "C12:C4", "length_angstrom": 1.394}
{"bond": "C11:C7", "length_angstrom": 1.399}

{"angle": "O1-N2-C3", "value_degrees": 109.8}
{"angle": "N2-C3-C4", "value_degrees": 120.2}
{"angle": "C3-C4-N5", "value_degrees": 117.5}
{"angle": "C3-C4-C12", "value_degrees": 120.4}
{"angle": "N5-C4-C12", "value_degrees": 122.2}
{"angle": "C4-N5-C6", "value_degrees": 119.9}
{"angle": "N5-C6-C7", "value_degrees": 121.5}
{"angle": "C6-C7-S8", "value_degrees": 130.7}
{"angle": "C6-C7-C11", "value_degrees": 119.9}
{"angle": "S8-C7-C11", "value_degrees": 109.4}
{"angle": "C7-S8-C9", "value_degrees": 88.4}
{"angle": "S8-C9-N10", "value_degrees": 117.4}
{"angle": "C9-N10-C11", "value_degrees": 109.2}
{"angle": "N10-C11-C12", "value_degrees": 126.4}

O/N=C\c1ncc2scnc2c1Cl:

{"bond": "O1-N2", "length_angstrom": 1.364}
{"bond": "N2=C3", "length_angstrom": 1.291}
{"bond": "C3-C4", "length_angstrom": 1.463}
{"bond": "C4:N5", "length_angstrom": 1.357}
{"bond": "N5:C6", "length_angstrom": 1.322}
{"bond": "C6:C7", "length_angstrom": 1.391}
{"bond": "C7:S8", "length_angstrom": 1.724}
{"bond": "S8:C9", "length_angstrom": 1.736}
{"bond": "C9:N10", "length_angstrom": 1.294}
{"bond": "N10:C11", "length_angstrom": 1.378}
{"bond": "C11:C12", "length_angstrom": 1.397}
{"bond": "C12-Cl13", "length_angstrom": 1.714}
{"bond": "C12:C4", "length_angstrom": 1.399}
{"bond": "C11:C7", "length_angstrom": 1.403}

{"angle": "O1-N2-C3", "value_degrees": 118.9}
{"angle": "N2-C3-C4", "value_degrees": 129.5}
{"angle": "C3-C4-N5", "value_degrees": 117.7}
{"angle": "C3-C4-C12", "value_degrees": 121.1}
{"angle": "N5-C4-C12", "value_degrees": 121.2}
{"angle": "C4-N5-C6", "value_degrees": 121.0}
{"angle": "N5-C6-C7", "value_degrees": 120.7}
{"angle": "C6-C7-S8", "value_degrees": 130.4}
{"angle": "C6-C7-C11", "value_degrees": 120.1}
{"angle": "S8-C7-C11", "value_degrees": 109.5}
{"angle": "C7-S8-C9", "value_degrees": 88.2}
{"angle": "S8-C9-N10", "value_degrees": 117.5}
{"angle": "C9-N10-C11", "value_degrees": 109.2}
{"angle": "N10-C11-C12", "value_degrees": 126.2}

O/N=C\c1ncc[nH]1:

{"bond": "O1-N2", "length_angstrom": 1.409}
{"bond": "N2=C3", "length_angstrom": 1.281}
{"bond": "C3-C4", "length_angstrom": 1.447}
{"bond": "C4:N5", "length_angstrom": 1.324}
{"bond": "N5:C6", "length_angstrom": 1.366}
{"bond": "C6:C7", "length_angstrom": 1.373}
{"bond": "C7:N8", "length_angstrom": 1.365}
{"bond": "N8:C4", "length_angstrom": 1.362}

{"angle": "O1-N2-C3", "value_degrees": 111.8}
{"angle": "N2-C3-C4", "value_degrees": 129.9}
{"angle": "C3-C4-N5", "value_degrees": 122.4}
{"angle": "C3-C4-N8", "value_degrees": 126.4}
{"angle": "N5-C4-N8", "value_degrees": 111.3}
{"angle": "C4-N5-C6", "value_degrees": 105.3}
{"angle": "N5-C6-C7", "value_degrees": 110.5}
{"angle": "C6-C7-N8", "value_degrees": 105.5}
{"angle": "C7-N8-C4", "value_degrees": 107.4}

O/N=C\c1nccc(C(F)F)c1NO:

{"bond": "O1-N2", "length_angstrom": 1.406}
{"bond": "N2=C3", "length_angstrom": 1.278}
{"bond": "C3-C4", "length_angstrom": 1.484}
{"bond": "C4:N5", "length_angstrom": 1.336}
{"bond": "N5:C6", "length_angstrom": 1.328}
{"bond": "C6:C7", "length_angstrom": 1.387}
{"bond": "C7:C8", "length_angstrom": 1.387}
{"bond": "C8-C9", "length_angstrom": 1.508}
{"bond": "C9-F10", "length_angstrom": 1.357}
{"bond": "C9-F11", "length_angstrom": 1.366}
{"bond": "C8:C12", "length_angstrom": 1.405}
{"bond": "C12-N13", "length_angstrom": 1.399}
{"bond": "N13-O14", "length_angstrom": 1.422}
{"bond": "C12:C4", "length_angstrom": 1.409}

{"angle": "O1-N2-C3", "value_degrees": 112.2}
{"angle": "N2-C3-C4", "value_degrees": 130.9}
{"angle": "C3-C4-N5", "value_degrees": 111.5}
{"angle": "C3-C4-C12", "value_degrees": 124.9}
{"angle": "N5-C4-C12", "value_degrees": 123.4}
{"angle": "C4-N5-C6", "value_degrees": 118.4}
{"angle": "N5-C6-C7", "value_degrees": 122.5}
{"angle": "C6-C7-C8", "value_degrees": 119.8}
{"angle": "C7-C8-C9", "value_degrees": 118.6}
{"angle": "C7-C8-C12", "value_degrees": 118.4}
{"angle": "C9-C8-C12", "value_degrees": 122.9}
{"angle": "C8-C9-F10", "value_degrees": 110.1}
{"angle": "C8-C9-F11", "value_degrees": 109.9}
{"angle": "F10-C9-F11", "value_degrees": 106.3}